Computed geometry (gas phase, Å, at the energy minimum)

19
C5H10N2O2
H -0.84 -1.41 -1.29
C 0.01 -1.05 -0.71
N -2.14 -0.53 2.47
H 2.31 0.09 -1.87
H 1.75 2.70 -0.67
H 0.87 -1.71 -0.82
C 1.82 0.73 -1.14
C -1.82 -0.78 1.08
H -1.75 0.35 2.76
O 0.51 -0.99 1.62
C 0.35 0.36 -1.15
N 2.13 2.11 -1.41
C -0.34 -0.96 0.77
O -0.52 1.15 -1.45
H 1.66 2.41 -2.25
H 2.22 0.43 -0.17
H -2.33 -1.68 0.73
H -1.70 -1.23 3.05
H -2.19 0.03 0.45

Structure: NCC(=O)CC(=O)CN

29
C11H13N3O2
C -0.87 -0.90 1.64
H -3.45 3.20 -2.07
C -2.57 2.25 1.06
C -3.05 2.59 -1.27
N 3.66 -3.72 0.48
H 3.85 -1.52 -1.75
C 3.35 -2.94 -0.32
H -3.53 3.99 0.28
C -1.97 0.55 -0.54
H 3.77 0.41 0.33
H 1.11 -0.11 1.61
N 0.45 -0.68 1.11
H -1.39 -1.56 0.96
O 0.20 -1.89 -0.81
O -1.55 0.31 1.86
C 0.87 -1.18 -0.07
H -2.45 0.99 -2.57
H -1.53 -0.41 -0.79
C 2.28 -0.74 -0.49
C -2.01 1.01 0.77
H -2.60 2.58 2.09
H -0.80 -1.35 2.62
C -3.09 3.03 0.04
N 3.03 -0.20 0.64
H 2.27 -2.29 -1.99
C -2.49 1.35 -1.55
H 3.45 -0.95 1.18
C 2.96 -1.89 -1.25
H 2.12 0.08 -1.20

Structure: N#CC[C@H](N)C(=O)NCOc1ccccc1

26
C9H12O5
O 1.03 1.20 -1.61
H 1.10 -2.39 1.15
C -0.94 0.90 -0.31
C -0.87 0.84 2.21
H -0.34 1.25 -3.72
C -0.17 1.07 -1.61
H 1.91 -0.04 0.70
H -1.52 -0.03 -0.39
H -1.24 1.81 2.53
H -1.77 1.81 -2.82
O 1.95 -1.90 -1.17
C 0.48 -1.65 0.64
O -0.24 -1.89 -1.65
H -0.57 -1.84 0.89
C -0.98 1.06 -2.87
H 0.53 1.82 0.92
H -1.67 1.71 -0.25
C 1.05 -0.32 2.64
C 0.93 -0.26 1.12
H 1.99 -1.93 -2.14
O 1.89 -0.89 3.28
C -0.06 0.90 0.92
H -1.45 0.08 -2.97
O 0.03 0.37 3.22
H -1.71 0.15 2.14
C 0.65 -1.82 -0.84

Structure: CC(=O)C[C@H]1COC(=O)[C@H]1CC(=O)O

26
C9H12O5
H -3.67 -0.84 1.27
H -2.14 -1.57 1.82
H -1.19 1.23 -2.15
H 2.68 -0.09 0.22
O 0.74 1.94 -2.32
H -1.24 -1.56 -1.52
H 1.10 -0.66 -1.55
C 0.83 0.96 -0.19
C 1.93 0.50 0.74
H 0.01 1.39 0.39
C 1.43 -0.30 1.91
C -1.97 -0.39 0.08
H 2.04 -1.20 3.43
O 0.28 -0.57 2.14
C 1.33 2.05 -1.11
H -0.13 0.37 -3.30
C -2.76 -1.32 0.95
C -0.81 -1.02 -0.67
O 2.14 2.90 -0.86
C -0.19 0.84 -2.32
H 2.46 1.37 1.14
H -0.37 -1.78 -0.03
H -2.98 -2.25 0.43
O -2.24 0.78 -0.03
C 0.26 -0.06 -1.18
O 2.44 -0.71 2.70

Structure: CC(=O)C[C@H]1COC(=O)[C@@H]1CC(=O)O

15
C5H6F3N
H -0.90 2.30 -0.59
H 0.65 -2.44 0.56
C 0.21 -1.52 0.19
H 1.07 3.04 0.51
F -0.77 -1.35 -1.96
H -1.50 0.76 -0.39
F -2.10 -1.20 -0.28
C 0.75 -0.36 0.57
H 1.60 -0.44 1.23
C -0.96 -1.77 -0.71
H 2.14 1.72 1.25
C 0.42 1.03 0.25
C 1.26 1.99 0.71
N -0.68 1.32 -0.55
F -1.20 -3.09 -0.78

Structure: C=C(N)/C=C\C(F)(F)F

32
C11H16N2O2Si
C 0.60 -2.85 2.20
C 0.95 3.46 -1.51
C -1.24 -2.07 0.90
H 1.63 3.60 -0.67
H -0.92 -4.14 1.42
N -2.69 0.05 -0.11
H 2.02 0.49 -2.41
C -0.57 -3.12 1.49
H 0.82 0.47 1.81
C -1.52 0.34 0.33
O 0.88 -5.09 2.67
C 1.45 0.43 -1.48
C 0.42 -0.52 1.71
H -1.65 2.44 0.07
N 1.33 -3.96 2.82
H -1.54 0.59 -2.82
H -0.24 1.95 0.99
H -1.78 2.34 -2.90
C -0.87 1.68 0.15
H 1.53 3.58 -2.42
H 1.00 -0.56 -1.43
O 2.34 -3.69 3.46
C 1.10 -1.57 2.32
C -1.02 1.55 -2.88
Si 0.15 1.77 -1.45
H -3.11 0.86 -0.55
H -0.49 1.58 -3.83
H 2.15 0.53 -0.65
H 0.20 4.25 -1.48
H 2.01 -1.40 2.88
C -0.76 -0.76 1.00
H -2.16 -2.24 0.35

Structure: C[Si](C)(C)CC(=N)c1ccc([N+](=O)[O-])cc1